Calculated conformers of C1C[C@H]2CC[C@H]3CSCN[C@]23N1 (isolated molecules, atoms numbered as in the SMILES, hydrogens last, ±0.004 eV)

conformer,shape,relative energy (eV)
1,C5 on C6 equatorial; N12 on C11 axial; C3 on C11 equatorial,0.000
2,C5 on C6 equatorial; N12 on C11 axial; C3 on C11 equatorial,0.032
3,C5 on C6 equatorial; N12 on C11 axial; C3 on C11 equatorial,0.082
4,differs in other angles,0.136